Deprotonation enthalpies of NS(=O)(=O)c1ccc(OC(F)(F)F)c(CO)c1 (calculated, isolated molecules, 298.15 K, ±0.6 kcal/mol)

ion formed,atom,deprotonation enthalpy (kcal/mol)
[NH-]S(=O)(=O)c1ccc(OC(F)(F)F)c(CO)c1,N,335.4
NS(=O)(=O)c1ccc(OC(F)(F)F)c(C[O-])c1,O,354.0